Conformers, computed (isolated molecules, atoms numbered as in the SMILES, hydrogens last, ±0.4 kJ/mol)

O=[N+]([O-])c1cc(C[C@@H]2COSC2)cc(O)n1:

conformer  shape                                                                         relative energy (kJ/mol)
1          O1-N2-C4-C5 -178°; C5-C6-C7-C8 -106°; C6-C7-C8-C9 179°; C13-C14-O15-H26 180°  0.00
2          O1-N2-C4-C5 0°; C5-C6-C7-C8 -105°; C6-C7-C8-C9 -179°; C13-C14-O15-H26 180°    2.21
3          O1-N2-C4-C5 -178°; C5-C6-C7-C8 -92°; C6-C7-C8-C9 56°; C13-C14-O15-H26 -179°   5.35
4          O1-N2-C4-C5 177°; C5-C6-C7-C8 92°; C6-C7-C8-C9 61°; C13-C14-O15-H26 180°      6.52

O=[N+]([O-])c1cc(CCO)cc(CCc2ccccn2)c1:

conformer  shape                                                                                                                          relative energy (kJ/mol)
1          O1-N2-C4-C5 -180°; C5-C6-C7-C8 125°; C6-C7-C8-O9 -53°; C7-C8-O9-H26 80°; C10-C11-C12-C13 62°; hydrogen bond O9-H···N19 2.02 Å  0.00
2          O1-N2-C4-C5 -178°; C5-C6-C7-C8 86°; C6-C7-C8-O9 66°; C7-C8-O9-H26 -65°; C10-C11-C12-C13 98°                                    1.81
3          O1-N2-C4-C5 1°; C5-C6-C7-C8 87°; C6-C7-C8-O9 65°; C7-C8-O9-H26 -66°; C10-C11-C12-C13 101°                                      1.89
4          O1-N2-C4-C5 -1°; C5-C6-C7-C8 -84°; C6-C7-C8-O9 -63°; C7-C8-O9-H26 63°; C10-C11-C12-C13 94°                                     8.74
5          O1-N2-C4-C5 2°; C5-C6-C7-C8 86°; C6-C7-C8-O9 -178°; C7-C8-O9-H26 -66°; C10-C11-C12-C13 90°                                     14.24

O=[N+]([O-])c1cc(CNc2ccc3nccnc3c2)c(O)nn1:

conformer  shape                                                                                          relative energy (kJ/mol)
1          O1-N2-C4-C5 -169°; C5-C6-C7-N8 4°; C6-C7-N8-C9 82°; C7-N8-C9-C10 169°; C6-C19-O20-H32 180°     0.00
2          O1-N2-C4-C5 9°; C5-C6-C7-N8 4°; C6-C7-N8-C9 69°; C7-N8-C9-C10 -171°; C6-C19-O20-H32 180°       1.47
3          O1-N2-C4-C5 173°; C5-C6-C7-N8 -116°; C6-C7-N8-C9 63°; C7-N8-C9-C10 -160°; C6-C19-O20-H32 179°  2.08

O=[N+]([O-])c1cc(CO)cc(/C=N/c2ccncn2)n1:

conformer  shape                                                                                         relative energy (kJ/mol)
1          O1-N2-C4-C5 1°; C5-C6-C7-O8 -1°; C6-C7-O8-H23 180°; C9-C10-C11-N12 -3°; C11-N12-C13-C14 151°  0.00
2          O1-N2-C4-C5 -5°; C5-C6-C7-O8 17°; C6-C7-O8-H23 73°; C9-C10-C11-N12 -1°; C11-N12-C13-C14 157°  0.08

O=[N+]([O-])c1cc(CO)cc(/C=N\c2ccncn2)n1:

conformer  shape                                                                                               relative energy (kJ/mol)
1          O1-N2-C4-C5 -1°; C5-C6-C7-O8 -176°; C6-C7-O8-H23 -179°; C9-C10-C11-N12 153°; C11-N12-C13-C14 120°   0.00
2          O1-N2-C4-C5 -4°; C5-C6-C7-O8 -178°; C6-C7-O8-H23 -175°; C9-C10-C11-N12 26°; C11-N12-C13-C14 -122°   0.09
3          O1-N2-C4-C5 178°; C5-C6-C7-O8 -177°; C6-C7-O8-H23 -173°; C9-C10-C11-N12 20°; C11-N12-C13-C14 -117°  0.12
4          O1-N2-C4-C5 0°; C5-C6-C7-O8 162°; C6-C7-O8-H23 -74°; C9-C10-C11-N12 153°; C11-N12-C13-C14 120°      0.68
5          O1-N2-C4-C5 -1°; C5-C6-C7-O8 4°; C6-C7-O8-H23 -175°; C9-C10-C11-N12 -153°; C11-N12-C13-C14 -119°    2.13

O=[N+]([O-])c1cc(COc2nc[nH]n2)cnn1:

conformer  shape                                                                   relative energy (kJ/mol)
1          O1-N2-C4-C5 9°; C5-C6-C7-O8 21°; C6-C7-O8-C9 74°; C7-O8-C9-N10 -176°    0.00
2          O1-N2-C4-C5 3°; C5-C6-C7-O8 -111°; C6-C7-O8-C9 76°; C7-O8-C9-N10 -178°  0.34
3          O1-N2-C4-C5 3°; C5-C6-C7-O8 141°; C6-C7-O8-C9 -72°; C7-O8-C9-N10 -6°    0.76
4          O1-N2-C4-C5 -164°; C5-C6-C7-O8 61°; C6-C7-O8-C9 72°; C7-O8-C9-N10 9°    1.23
5          O1-N2-C4-C5 -5°; C5-C6-C7-O8 179°; C6-C7-O8-C9 177°; C7-O8-C9-N10 180°  1.92